Calculated electron affinities of radicals (isolated molecules, 298.15 K, machine-learned potential, ±1.8 kJ/mol)

{"radical": "O=C([CH]O)CF", "anion": "O=C([CH-]O)CF", "electron_affinity_kj_per_mol": 160.4}
{"radical": "O=C([CH]O)CO", "anion": "O=C([CH-]O)CO", "electron_affinity_kj_per_mol": 172.4}
{"radical": "O=C([CH]F)CO", "anion": "O=C([CH-]F)CO", "electron_affinity_kj_per_mol": 207.5}
{"radical": "[O]CC(=O)CF", "anion": "O=C(C[O-])CF", "electron_affinity_kj_per_mol": 255.3}
{"radical": "[O]CC(=O)CO", "anion": "O=C(C[O-])CO", "electron_affinity_kj_per_mol": 286.1}